Computed positions (Å), a relaxed molecule. Atoms in the order of the SMILES, hydrogens last

COS(=O)(=O)OCCC(=O)O

19
COS(=O)(=O)OCCC(=O)O
C -2.271 0.123 -1.226
O -1.656 -1.183 -1.113
S -0.231 -1.340 -1.736
O -0.174 -0.710 -3.000
O 0.111 -2.699 -1.547
O 0.650 -0.440 -0.792
C 0.822 -0.919 0.560
C 1.588 0.152 1.292
C 0.774 1.401 1.487
O -0.419 1.487 1.357
O 1.545 2.436 1.862
H -3.267 -0.006 -0.821
H -2.312 0.415 -2.271
H -1.709 0.841 -0.635
H 1.375 -1.854 0.530
H -0.157 -1.080 1.006
H 2.509 0.401 0.770
H 1.870 -0.214 2.281
H 0.953 3.188 1.996